Calculated conformers of CCC1CCN(N)CC1 (isolated molecules, atoms numbered as in the SMILES, hydrogens last, from a machine-learned potential, ±0.004 eV):

conformer: shape | energy above the lowest (eV)
1: C1-C2-C3-C4 63°; C5-N6-N7-H20 164°; C2 on C3 equatorial; N7 on N6 equatorial | 0.000
2: C1-C2-C3-C4 62°; C5-N6-N7-H20 -41°; C2 on C3 equatorial; N7 on N6 equatorial | 0.000
3: C1-C2-C3-C4 -63°; C5-N6-N7-H20 -41°; C2 on C3 equatorial; N7 on N6 equatorial | 0.042
4: C1-C2-C3-C4 63°; C5-N6-N7-H20 68°; C2 on C3 equatorial; N7 on N6 equatorial | 0.098
5: C1-C2-C3-C4 -61°; C5-N6-N7-H20 74° | 0.286